# Calculated effects of one substituent (gas phase, 298.15 K, machine-learned potential, ±3 kJ/mol)

## Addition of hydrogen cyanide to the carbonyl group with C#N

| substituent | molecule | product | reaction enthalpy (kJ/mol) |
| --- | --- | --- | --- |
| nitro | O=C(C[N+](=O)[O-])c1cccc(S)c1 | N#CC(O)(C[N+](=O)[O-])c1cccc(S)c1 | -42.7 |
| phenyl | O=C(Cc1ccccc1)c1cccc(S)c1 | N#CC(O)(Cc1ccccc1)c1cccc(S)c1 | -41.4 |
| methylthio | CSCC(=O)c1cccc(S)c1 | CSCC(O)(C#N)c1cccc(S)c1 | -40.5 |
| ethyl | CCCC(=O)c1cccc(S)c1 | CCCC(O)(C#N)c1cccc(S)c1 | -36.2 |
| cyano | N#CCC(=O)c1cccc(S)c1 | N#CCC(O)(C#N)c1cccc(S)c1 | -34.6 |

## Deprotonation enthalpy

| substituent | molecule | product | deprotonation enthalpy (kJ/mol) |
| --- | --- | --- | --- |
| phenoxy | O=CC(O)CC(=O)COc1ccccc1 | O=CC(O)[CH-]C(=O)COc1ccccc1 | 1426.8 |
| dimethylphosphino | CP(C)CC(=O)CC(O)C=O | CP(C)CC(=O)[CH-]C(O)C=O | 1435.1 |
| chloromethyl | O=CC(O)CC(=O)CCCl | O=CC(O)[CH-]C(=O)CCCl | 1442.6 |
| H | CC(=O)CC(O)C=O | CC(=O)[CH-]C(O)C=O | 1453.4 |
| trimethylsilyl | C[Si](C)(C)CC(=O)CC(O)C=O | C[Si](C)(C)CC(=O)[CH-]C(O)C=O | 1453.9 |

## Imine formation with methylamine with CN

| substituent | molecule | product | reaction enthalpy (kJ/mol) |
| --- | --- | --- | --- |
| 4-methylphenyl | Cc1ccc(CC(=O)C(O)CC(=O)O)cc1 | CN=C(Cc1ccc(C)cc1)C(O)CC(=O)O + O | -10.1 |
| 2-furyl | O=C(O)CC(O)C(=O)Cc1ccco1 | CN=C(Cc1ccco1)C(O)CC(=O)O + O | -7.5 |
| H | CC(=O)C(O)CC(=O)O | CN=C(C)C(O)CC(=O)O + O | -7.3 |
| carboxy | O=C(O)CC(=O)C(O)CC(=O)O | CN=C(CC(=O)O)C(O)CC(=O)O + O | -3.9 |
| isopropyl | CC(C)CC(=O)C(O)CC(=O)O | CN=C(CC(C)C)C(O)CC(=O)O + O | -3.8 |